Computed bond strengths (gas phase, 298.15 K, some bonds left out, from a machine-learned potential, ±0.6 kcal/mol)

CCc1ccc(CC)[nH]1:

bond	radicals formed	bond dissociation enthalpy (kcal/mol)
C-C	[CH3] (methyl radical) + [CH2]c1ccc(CC)[nH]1	73.9
C-H	C[CH]c1ccc(CC)[nH]1 + [H] (hydrogen atom)	84.4
N-H	CCC1=CC=C(CC)[N]1 + [H] (hydrogen atom)	88.5
C-H	[CH2]Cc1ccc(CC)[nH]1 + [H] (hydrogen atom)	101.1
C-C	[CH2]C (ethyl radical) + CCc1cc[c][nH]1	109.5
C-H	CCc1[c]cc(CC)[nH]1 + [H] (hydrogen atom)	119.1

C#CCCC(S)CC=O:

bond	radicals formed	bond dissociation enthalpy (kcal/mol)
C-S	C#CCC[CH]CC=O + [SH] (sulfanyl radical)	74.2
C-C	C#CCC[CH]S + [CH2]C=O	76.7
C-C	C#C[CH2] + [CH2]C(S)CC=O	78.1
C-C	C#CCCC([CH2])S + [CH]=O (formyl radical)	82.6
C-C	C#CC[CH2] + O=CC[CH]S	84.0
S-H	C#CCCC([S])CC=O + [H] (hydrogen atom)	88.1
C-H	C#C[CH]CC(S)CC=O + [H] (hydrogen atom)	88.3
C-H	C#CCCC(S)C[C]=O + [H] (hydrogen atom)	89.5
C-H	C#CCCC(S)[CH]C=O + [H] (hydrogen atom)	90.4
C-H	C#CCC[C](S)CC=O + [H] (hydrogen atom)	93.0
C-H	C#CC[CH]C(S)CC=O + [H] (hydrogen atom)	99.2
C-C	[C]#C + [CH2]CC(S)CC=O	124.5
C-H	[C]#CCCC(S)CC=O + [H] (hydrogen atom)	133.0

CC(=O)Nc1ccc(C(N)=O)c(C(F)(F)F)c1:

bond	radicals formed	bond dissociation enthalpy (kcal/mol)
C-N	C[C]=O (acetyl radical) + [NH]c1ccc(C(N)=O)c(C(F)(F)F)c1	84.0
C-C	[CH3] (methyl radical) + NC(=O)c1ccc(N[C]=O)cc1C(F)(F)F	88.8
C-N	CC(=O)Nc1ccc([C]=O)c(C(F)(F)F)c1 + [NH2] (amino radical)	97.1
N-H	CC(=O)[N]c1ccc(C(N)=O)c(C(F)(F)F)c1 + [H] (hydrogen atom)	97.8
C-H	[CH2]C(=O)Nc1ccc(C(N)=O)c(C(F)(F)F)c1 + [H] (hydrogen atom)	98.0
C-C	CC(=O)Nc1cc[c]c(C(F)(F)F)c1 + N[C]=O	98.7
C-C	CC(=O)Nc1c[c]c(C(N)=O)cc1 + F[C](F)F	103.8
C-N	CC([NH])=O + NC(=O)c1cc[c]cc1C(F)(F)F	110.6
N-H	CC(=O)Nc1ccc(C([NH])=O)c(C(F)(F)F)c1 + [H] (hydrogen atom)	112.4
C-H	CC(=O)Nc1c[c]c(C(N)=O)c(C(F)(F)F)c1 + [H] (hydrogen atom)	113.2
C-H	CC(=O)Nc1[c]cc(C(N)=O)c(C(F)(F)F)c1 + [H] (hydrogen atom)	113.4
C-H	CC(=O)Nc1[c]c(C(F)(F)F)c(C(N)=O)cc1 + [H] (hydrogen atom)	114.1
C-F	CC(=O)Nc1ccc(C(N)=O)c([C](F)F)c1 + [F] (fluorine atom)	119.8

O=C(Oc1cccc2ccccc12)c1ccccn1:

bond	radicals formed	bond dissociation enthalpy (kcal/mol)
C-O	O=[C]c1ccccn1 + [O]c1cccc2ccccc12	70.3
C-C	O=[C]Oc1cccc2ccccc12 + [c]1ccccn1	99.5
C-O	[O]C(=O)c1ccccn1 + [c]1cccc2ccccc12	100.6
C-H	O=C(Oc1cccc2ccccc12)c1ccc[c]n1 + [H] (hydrogen atom)	107.5
C-H	O=C(Oc1cccc2ccccc12)c1c[c]ccn1 + [H] (hydrogen atom)	112.4
C-H	O=C(Oc1cccc2c[c]ccc12)c1ccccn1 + [H] (hydrogen atom)	112.8
C-H	O=C(Oc1cccc2cc[c]cc12)c1ccccn1 + [H] (hydrogen atom)	112.8
C-H	O=C(Oc1c[c]cc2ccccc12)c1ccccn1 + [H] (hydrogen atom)	113.0
C-H	O=C(Oc1cccc2[c]cccc12)c1ccccn1 + [H] (hydrogen atom)	113.2
C-H	O=C(Oc1cccc2ccccc12)c1cc[c]cn1 + [H] (hydrogen atom)	113.5
C-H	O=C(Oc1cccc2ccc[c]c12)c1ccccn1 + [H] (hydrogen atom)	113.6
C-H	O=C(Oc1cc[c]c2ccccc12)c1ccccn1 + [H] (hydrogen atom)	113.6
C-H	O=C(Oc1[c]ccc2ccccc12)c1ccccn1 + [H] (hydrogen atom)	114.9
C-H	O=C(Oc1cccc2ccccc12)c1[c]cccn1 + [H] (hydrogen atom)	114.9

O=C(Cc1ccc(Cl)cc1)OO[N+](=O)[O-]:

bond	radicals formed	bond dissociation enthalpy (kcal/mol)
N-O	[O]OC(=O)Cc1ccc(Cl)cc1 + O=[N+][O-]	28.9
O-O	[O]C(=O)Cc1ccc(Cl)cc1 + [O][N+](=O)[O-]	30.3
C-H	O=C([CH]c1ccc(Cl)cc1)OO[N+](=O)[O-] + [H] (hydrogen atom)	83.7
C-Cl	O=C(Cc1cc[c]cc1)OO[N+](=O)[O-] + [Cl] (chlorine atom)	96.9
C-C	[CH2]C(=O)OO[N+](=O)[O-] + Clc1cc[c]cc1	99.2
C-H	O=C(Cc1[c]cc(Cl)cc1)OO[N+](=O)[O-] + [H] (hydrogen atom)	113.6
C-H	O=C(Cc1c[c]c(Cl)cc1)OO[N+](=O)[O-] + [H] (hydrogen atom)	114.8

C#CCOCOCc1ccc(Cl)cc1:

bond	radicals formed	bond dissociation enthalpy (kcal/mol)
C-O	C#C[CH2] + [O]COCc1ccc(Cl)cc1	71.6
C-O	C#CCOC[O] + [CH2]c1ccc(Cl)cc1	72.1
C-H	C#C[CH]OCOCc1ccc(Cl)cc1 + [H] (hydrogen atom)	86.2
C-H	C#CCOCO[CH]c1ccc(Cl)cc1 + [H] (hydrogen atom)	87.1
C-O	C#CCO[CH2] + [O]Cc1ccc(Cl)cc1	89.9
C-O	C#CC[O] + [CH2]OCc1ccc(Cl)cc1	90.6
C-Cl	C#CCOCOCc1cc[c]cc1 + [Cl] (chlorine atom)	97.0
C-H	C#CCO[CH]OCc1ccc(Cl)cc1 + [H] (hydrogen atom)	98.8
C-C	C#CCOCO[CH2] + Clc1cc[c]cc1	100.7
C-H	C#CCOCOCc1[c]cc(Cl)cc1 + [H] (hydrogen atom)	113.1
C-H	C#CCOCOCc1c[c]c(Cl)cc1 + [H] (hydrogen atom)	114.5
C-C	[C]#C + [CH2]OCOCc1ccc(Cl)cc1	120.1
C-H	[C]#CCOCOCc1ccc(Cl)cc1 + [H] (hydrogen atom)	133.1

CS(=O)(=O)C1CCC=C1c1ccc(N)cc1:

bond	radicals formed	bond dissociation enthalpy (kcal/mol)
C-S	C[S](=O)=O + Nc1ccc(C2=CCC[CH]2)cc1	59.4
C-S	[CH3] (methyl radical) + Nc1ccc(C2=CCCC2[S](=O)=O)cc1	70.0
C-H	CS(=O)(=O)C1C[CH]C=C1c1ccc(N)cc1 + [H] (hydrogen atom)	79.9
C-H	CS(=O)(=O)[C]1CCC=C1c1ccc(N)cc1 + [H] (hydrogen atom)	87.3
N-H	CS(=O)(=O)C1CCC=C1c1ccc([NH])cc1 + [H] (hydrogen atom)	90.1
C-H	CS(=O)(=O)C1[CH]CC=C1c1ccc(N)cc1 + [H] (hydrogen atom)	97.2
C-H	[CH2]S(=O)(=O)C1CCC=C1c1ccc(N)cc1 + [H] (hydrogen atom)	104.3
C-N	CS(=O)(=O)C1CCC=C1c1cc[c]cc1 + [NH2] (amino radical)	104.9
C-H	CS(=O)(=O)C1CCC=C1c1[c]cc(N)cc1 + [H] (hydrogen atom)	112.0
C-H	CS(=O)(=O)C1CCC=C1c1c[c]c(N)cc1 + [H] (hydrogen atom)	113.3
C-H	CS(=O)(=O)C1CC[C]=C1c1ccc(N)cc1 + [H] (hydrogen atom)	114.0
C-C	CS(=O)(=O)C1[C]=CCC1 + Nc1cc[c]cc1	123.0

COc1ccc(CO[SiH2]c2ccc(F)cc2)cc1:

bond	radicals formed	bond dissociation enthalpy (kcal/mol)
C-O	[CH3] (methyl radical) + [O]c1ccc(CO[SiH2]c2ccc(F)cc2)cc1	65.3
C-O	[CH2]c1ccc(OC)cc1 + [O][SiH2]c1ccc(F)cc1	85.9
C-H	COc1ccc([CH]O[SiH2]c2ccc(F)cc2)cc1 + [H] (hydrogen atom)	86.1
Si-H	COc1ccc(CO[SiH]c2ccc(F)cc2)cc1 + [H] (hydrogen atom)	93.4
C-H	[CH2]Oc1ccc(CO[SiH2]c2ccc(F)cc2)cc1 + [H] (hydrogen atom)	97.7
C-O	C[O] (methoxy radical) + Fc1ccc([SiH2]OCc2cc[c]cc2)cc1	103.0
C-C	COc1cc[c]cc1 + [CH2]O[SiH2]c1ccc(F)cc1	103.4
C-Si	COc1ccc(CO[SiH2])cc1 + Fc1cc[c]cc1	105.3
C-H	COc1ccc(CO[SiH2]c2[c]cc(F)cc2)cc1 + [H] (hydrogen atom)	111.9
C-H	COc1c[c]c(CO[SiH2]c2ccc(F)cc2)cc1 + [H] (hydrogen atom)	113.0
C-H	COc1[c]cc(CO[SiH2]c2ccc(F)cc2)cc1 + [H] (hydrogen atom)	113.4
C-H	COc1ccc(CO[SiH2]c2c[c]c(F)cc2)cc1 + [H] (hydrogen atom)	115.0
O-Si	COc1ccc(C[O])cc1 + Fc1ccc([SiH2])cc1	116.3
C-F	COc1ccc(CO[SiH2]c2cc[c]cc2)cc1 + [F] (fluorine atom)	127.0